Calculated geometry (isolated molecules, Å, at the energy minimum)

38
C15H22O
H 3.262 -5.420 0.792
H -0.250 3.911 0.689
C 2.852 -4.447 0.687
C -0.528 -0.202 0.083
C 1.075 -1.872 -0.915
H -4.333 0.166 -0.960
H 1.420 2.738 -1.758
H -2.385 2.666 0.874
H 1.985 0.806 -0.335
C -1.293 1.119 -0.174
H -1.147 2.886 -1.346
H 2.612 -1.275 0.469
C 1.800 -2.008 0.428
H -3.830 0.899 0.576
C 0.728 1.894 -1.715
H 2.186 0.334 -2.009
H 0.307 -2.649 -0.962
C 2.393 -3.338 0.569
H -3.261 -0.722 0.132
C 1.440 0.625 -1.266
C 0.192 -0.337 1.429
H 0.048 -2.484 1.567
C -1.496 2.058 1.043
H 0.965 0.425 1.546
H -1.286 -0.991 0.080
H -1.528 1.642 2.046
H -0.182 -0.535 -1.998
C 0.424 -0.501 -1.086
H 1.348 -1.797 2.529
H -0.517 -0.189 2.243
O -2.442 0.855 -0.966
C -0.443 2.243 -0.816
C 0.827 -1.716 1.575
C -3.511 0.268 -0.258
H 1.773 -2.061 -1.733
C -0.233 2.828 0.597
H 0.669 2.446 1.073
H 0.357 1.737 -2.731
SMILES: C#C[C@@H]1CC[C@@H]2[C@@H](CC[C@@H]3CC[C@@]32OC)C1

38
C15H22O
C -2.045 1.636 0.935
H 0.168 -2.042 1.018
H -1.132 -3.205 -0.770
H -4.330 4.541 1.436
C 1.340 -0.806 -0.241
H -0.432 0.386 -1.863
C -0.754 1.812 1.740
C 0.505 0.428 0.056
C 2.513 -1.426 0.560
C -1.481 -1.063 -0.712
H -2.551 0.735 1.295
H -1.263 2.395 -0.903
C -0.764 0.300 -0.826
H -0.309 -0.273 1.942
H 3.376 0.371 -1.290
C -3.681 3.713 1.294
H 3.007 -0.071 -2.967
H 2.346 -3.143 -0.801
H 2.412 -1.256 1.631
C -2.952 2.764 1.138
H 3.523 -1.173 0.243
H -1.931 -1.164 0.280
C 2.572 0.218 -2.014
H -0.262 2.731 1.409
H 2.039 1.163 -2.146
C 0.173 0.619 1.535
H 2.008 -3.623 0.882
H -2.309 -1.062 -1.425
C -0.574 -2.285 -0.951
H -0.992 1.937 2.796
H -0.215 -2.300 -1.980
H 1.034 1.334 -0.261
C 1.941 -2.819 0.153
C -1.718 1.463 -0.555
C 0.578 -2.107 0.007
H -2.643 1.332 -1.120
O 1.706 -0.825 -1.626
H 1.095 0.764 2.101
SMILES: C#C[C@@H]1CC[C@@H]2[C@@H](CC[C@H]3CC[C@@]32OC)C1

43
C16H21F3N2O
H -0.296 0.468 1.023
C 2.377 1.109 1.474
C -1.532 1.964 -0.503
N -0.256 0.017 0.121
H 1.711 -3.282 0.243
H -3.951 1.868 0.419
C -2.441 -1.722 -1.270
C 3.692 -0.631 0.194
C -1.190 0.517 -0.873
H -2.378 2.254 -1.145
C 2.724 -0.300 1.338
H 2.571 -3.045 1.766
H -3.164 0.195 -1.601
C -2.500 -0.267 -0.867
H -1.096 1.272 -2.925
C 1.556 -1.282 1.088
H 1.867 3.304 1.735
H 3.185 -0.614 2.279
C -0.426 1.116 -2.081
H 0.461 0.584 -2.400
H 4.472 -2.649 0.481
F -1.899 -1.877 -2.477
O 0.894 -1.404 -1.222
C -0.261 2.420 -1.236
F -3.687 -2.235 -1.331
H -2.472 -0.664 1.247
H 0.908 -1.347 1.963
C 2.105 2.276 1.615
F -1.760 -2.486 -0.411
N -1.888 2.065 0.893
H 4.699 -0.276 0.403
C 3.596 -2.162 0.054
H 3.532 -2.445 -0.992
H 3.345 -0.142 -0.716
C 0.713 -0.899 -0.125
H -0.306 3.374 -1.755
H 0.626 2.369 -0.611
C 2.315 -2.582 0.813
C -3.090 -0.101 0.548
H -3.494 1.379 2.056
C -3.178 1.361 1.014
H -1.992 3.026 1.192
H -4.091 -0.529 0.583
SMILES: C#C[C@@H]1CCC[C@@H]1C(=O)N[C@]12CC[C@@H]1NCC[C@@H]2C(F)(F)F

43
C16H21F3N2O
F 4.092 -1.626 0.786
F 2.331 -2.203 -0.309
N 0.099 -0.465 -0.130
C -1.762 -0.345 -4.050
H -1.246 1.678 -4.672
C -3.397 1.165 -0.757
H 2.244 1.549 4.083
F 2.535 -2.748 1.760
C 2.647 0.009 2.643
H -1.081 2.581 -2.469
H -2.732 -0.837 -4.022
C -1.448 1.559 -2.541
H -4.177 1.011 -0.054
H -0.521 1.389 1.559
C 0.254 0.625 -0.915
H 2.412 0.276 0.537
N 0.473 0.754 3.347
C 2.762 -1.759 0.883
C -0.226 0.489 2.100
C -1.287 -0.611 2.313
C 0.581 -0.533 1.240
H 0.327 -1.982 2.853
H -0.261 -1.306 -0.545
H 2.563 -0.789 3.382
H 1.915 2.023 2.408
C -0.906 -0.763 -2.833
H -0.048 1.436 3.880
H -1.720 -0.661 3.309
H -2.072 -0.564 1.562
O 0.799 1.649 -0.523
H 3.700 0.267 2.540
H 0.513 0.853 -2.977
H -0.474 -2.521 1.364
H -0.145 -1.501 -3.084
C -2.516 1.363 -1.557
C -0.202 -1.653 1.965
H -1.560 -1.193 -2.073
H -2.924 1.531 -4.160
C -0.304 0.546 -2.320
H -1.284 -0.629 -4.985
C 2.112 -0.457 1.288
C 1.844 1.201 3.133
C -1.911 1.191 -3.959
SMILES: C#C[C@@H]1CCC[C@@H]1C(=O)N[C@]12CC[C@H]1NCC[C@H]2C(F)(F)F

22
C6H13NO2
C -0.844 0.008 0.268
H 1.282 1.705 -0.681
H -0.371 2.030 0.906
H -1.915 1.377 -1.038
H 1.704 0.677 -2.048
C 0.377 -0.272 -0.625
H 1.925 -0.190 0.916
C 1.544 -0.865 0.157
H 0.110 1.414 -1.964
C -0.585 1.055 1.346
H 0.076 -1.023 -1.359
H -2.946 0.453 0.045
H 0.243 0.780 1.998
C 0.896 0.954 -1.370
O 0.810 -3.063 0.188
N 1.120 -2.102 0.876
H 2.342 -1.172 -0.515
H -2.236 -0.329 -1.367
C -2.053 0.399 -0.575
H -1.467 1.167 1.974
O 1.082 -2.069 2.097
H -1.093 -0.933 0.769
SMILES: CC(C)[C@@H](C)C[N+](=O)[O-]

22
C9H11NS
N -1.421 -0.262 2.323
H -1.172 -3.079 -2.209
C -1.475 -0.145 0.991
H -0.247 -0.086 3.996
C -1.287 -2.127 -1.697
H -1.134 0.835 -1.729
H 2.532 0.188 -0.343
C -0.259 0.017 2.919
H 0.647 2.373 -1.308
C 0.888 0.438 2.247
S 0.168 -1.148 -2.092
C 0.985 1.338 -1.366
H 1.789 0.669 2.798
H -2.191 -1.639 -2.060
H -2.432 -0.361 0.531
H 2.428 1.856 0.216
H 1.517 1.206 -2.307
C -0.246 0.418 -1.255
C -0.384 0.249 0.231
H -1.363 -2.307 -0.627
C 0.814 0.561 0.871
C 1.843 1.007 -0.131
SMILES: CS[C@@H]1CCc2ccncc21